# Calculated conformers of FC(F)(F)O[C@@]12CC[C@H]1CC[C@H]2COc1ccc[nH]1 (gas phase, atoms numbered as in the SMILES, hydrogens last, machine-learned potential, ±0.1 kcal/mol)

{"conformer": "1", "shape": "F1-C2-O5-C6 154°; C2-O5-C6-C7 52°; C11-C12-C13-O14 -173°; C12-C13-O14-C15 -178°; C13-O14-C15-C16 -5°", "energy_above_the_lowest_kcal_per_mol": 0.00}
{"conformer": "2", "shape": "F1-C2-O5-C6 152°; C2-O5-C6-C7 54°; C11-C12-C13-O14 -62°; C12-C13-O14-C15 177°; C13-O14-C15-C16 0°", "energy_above_the_lowest_kcal_per_mol": 0.17}
{"conformer": "3", "shape": "F1-C2-O5-C6 152°; C2-O5-C6-C7 55°; C11-C12-C13-O14 -59°; C12-C13-O14-C15 -77°; C13-O14-C15-C16 -7°", "energy_above_the_lowest_kcal_per_mol": 0.64}
{"conformer": "4", "shape": "F1-C2-O5-C6 30°; C2-O5-C6-C7 57°; C11-C12-C13-O14 53°; C12-C13-O14-C15 176°; C13-O14-C15-C16 7°", "energy_above_the_lowest_kcal_per_mol": 1.06}